## Conformers (calculated, gas phase, atoms numbered as in the SMILES, hydrogens last, ±0.004 eV)

### CS[C@@H]1CNCC[C@@]1(/C=N/c1ccccc1)[C@@H](C)c1ccccc1

conformer,shape,ΔE (eV)
1,C1-S2-C3-C4 -127°; C7-C8-C9-N10 -166°; C9-N10-C11-C12 136°; C7-C8-C17-C18 167°; C8-C17-C19-C20 96°; S2 on C3 axial; C9 on C8 equatorial; C17 on C8 axial,0.000
2,C1-S2-C3-C4 75°; C7-C8-C9-N10 7°; C9-N10-C11-C12 48°; C7-C8-C17-C18 -169°; C8-C17-C19-C20 113°; S2 on C3 axial; C9 on C8 equatorial; C17 on C8 axial,0.052
3,C1-S2-C3-C4 -125°; C7-C8-C9-N10 19°; C9-N10-C11-C12 49°; C7-C8-C17-C18 -169°; C8-C17-C19-C20 111°; S2 on C3 axial; C9 on C8 equatorial; C17 on C8 axial,0.083
4,C1-S2-C3-C4 -76°; C7-C8-C9-N10 18°; C9-N10-C11-C12 138°; C7-C8-C17-C18 -56°; C8-C17-C19-C20 102°,0.138
5,C1-S2-C3-C4 -77°; C7-C8-C9-N10 -13°; C9-N10-C11-C12 46°; C7-C8-C17-C18 -66°; C8-C17-C19-C20 93°,0.138

### CS[C@@H]1CNCC[C@@]1(/C=N/c1ccccc1)[C@H](C)c1ccccc1

conformer,shape,ΔE (eV)
1,C1-S2-C3-C4 -81°; C7-C8-C9-N10 24°; C9-N10-C11-C12 45°; C7-C8-C17-C18 -155°; C8-C17-C19-C20 89°; S2 on C3 equatorial; C9 on C8 axial; C17 on C8 equatorial,0.000
2,C1-S2-C3-C4 -90°; C7-C8-C9-N10 15°; C9-N10-C11-C12 45°; C7-C8-C17-C18 -56°; C8-C17-C19-C20 -106°; S2 on C3 equatorial; C9 on C8 axial; C17 on C8 equatorial,0.056
3,C1-S2-C3-C4 -94°; C7-C8-C9-N10 30°; C9-N10-C11-C12 147°; C7-C8-C17-C18 -52°; C8-C17-C19-C20 -109°; S2 on C3 equatorial; C9 on C8 axial; C17 on C8 equatorial,0.073
4,C1-S2-C3-C4 -139°; C7-C8-C9-N10 17°; C9-N10-C11-C12 142°; C7-C8-C17-C18 -54°; C8-C17-C19-C20 83°,0.187
5,C1-S2-C3-C4 65°; C7-C8-C9-N10 7°; C9-N10-C11-C12 -39°; C7-C8-C17-C18 -55°; C8-C17-C19-C20 85°,0.193